Reaction enthalpies from bond strengths, calculated (gas phase, 298.15 K, bond dissociation enthalpies in kJ/mol, from a machine-learned potential, ±1.9 kJ/mol)

CCC(O)CO + OO (hydrogen peroxide) -> O (water) + CC(O)C(O)CO
Broken: H-C in CCC(O)CO 418, O-O in OO (hydrogen peroxide) 210
Formed: H-O in O (water) 496, C-O in CC(O)C(O)CO 412
ΔH = 628 - 908 = -280 kJ/mol